**Computed geometry (isolated molecules, Å, at the energy minimum)**

c1cc(O[C@H]2CCC[C@H]3CC[C@H]3C2)ccn1, C14H19NO:

Rotational constants (GHz): 1.150, 0.280, 0.242

35
c1cc(O[C@H]2CCC[C@H]3CC[C@H]3C2)ccn1
C 0.3537 -0.7615 4.0917
C 0.1638 -0.7504 2.7122
C -1.0532 -1.2094 2.2137
O -1.3923 -1.2783 0.9105
C -0.4555 -0.7974 -0.0663
C -0.9295 -1.3877 -1.3824
C 0.0258 -1.2079 -2.5592
C 0.3863 0.2331 -2.9204
C 1.4132 0.8462 -1.9845
C 1.7543 2.3254 -2.2876
C 0.8718 2.7575 -1.0963
C 0.8777 1.2965 -0.5926
C -0.4281 0.7282 -0.0726
C -2.0101 -1.6493 3.1292
C -1.7083 -1.6122 4.4779
N -0.5451 -1.1766 4.9811
H 1.2938 -0.4074 4.4959
H 0.9515 -0.3847 2.0724
H 0.5352 -1.1983 0.1752
H -1.8989 -0.9415 -1.6185
H -1.1004 -2.4536 -1.2251
H 0.9513 -1.7576 -2.3615
H -0.4333 -1.6878 -3.4249
H -0.5167 0.8513 -2.9566
H 0.8058 0.2471 -3.9295
H 2.2777 0.1813 -1.9370
H 1.4660 2.6901 -3.2726
H 2.8069 2.5489 -2.1251
H -0.1258 3.0613 -1.4136
H 1.2703 3.5165 -0.4269
H 1.6608 1.1564 0.1568
H -0.6003 1.0985 0.9396
H -1.2645 1.0843 -0.6789
H -2.9639 -2.0116 2.7751
H -2.4399 -1.9495 5.2006

c1cc(O[C@H]2CCC[C@@H]3CC[C@@H]3C2)ccn1, C14H19NO:

Rotational constants (GHz): 1.046, 0.314, 0.280

35
c1cc(O[C@H]2CCC[C@@H]3CC[C@@H]3C2)ccn1
C 3.3854 2.9436 0.6356
C 2.9247 1.6726 0.3456
C 1.7454 1.5348 -0.3882
O 1.3561 0.2723 -0.6564
C 0.1055 0.0469 -1.3254
C 0.2028 -1.3515 -1.9130
C 0.2595 -2.5110 -0.9212
C -1.0529 -2.7279 -0.1661
C -1.1785 -1.8729 1.0803
C -2.5918 -1.5673 1.6258
C -2.1339 -0.1221 1.9181
C -0.9098 -0.3426 0.9956
C -1.0747 0.2798 -0.3806
C 1.0897 2.6948 -0.7922
C 1.6508 3.9204 -0.4421
N 2.7727 4.0735 0.2579
H 4.2981 3.0664 1.2044
H 3.4589 0.7920 0.6704
H 0.0356 0.7459 -2.1641
H -0.6590 -1.4912 -2.5718
H 1.0921 -1.3686 -2.5452
H 0.5064 -3.4112 -1.4859
H 1.0774 -2.3540 -0.2143
H -1.8894 -2.5214 -0.8411
H -1.1502 -3.7773 0.1206
H -0.5522 -2.2930 1.8702
H -2.9470 -2.1613 2.4651
H -3.3376 -1.6054 0.8311
H -2.8131 0.6824 1.6381
H -1.8394 0.0129 2.9570
H 0.0431 -0.0249 1.4157
H -1.9779 -0.0965 -0.8703
H -1.2234 1.3535 -0.2466
H 0.1729 2.6756 -1.3592
H 1.1540 4.8327 -0.7478

c1cc(OC2CCCCC2)ncn1, C10H14N2O:

Rotational constants (GHz): 2.345, 0.402, 0.370

27
c1cc(OC2CCCCC2)ncn1
C -2.8692 -3.1597 1.0641
C -2.5930 -2.1587 0.1638
C -1.3446 -1.5355 0.2937
O -1.0517 -0.5693 -0.5791
C 0.2159 0.1092 -0.4442
C 0.1334 1.1764 0.6315
C 1.4409 1.9616 0.6946
C 1.7783 2.5711 -0.6619
C 1.8319 1.4960 -1.7425
C 0.5258 0.7078 -1.8004
N -0.4774 -1.8851 1.2304
C -0.8641 -2.8764 2.0456
N -2.0075 -3.5403 2.0259
H -3.8120 -3.6893 1.0298
H -3.2850 -1.8582 -0.6069
H 0.9716 -0.6291 -0.1728
H -0.0885 0.7120 1.5915
H -0.6921 1.8490 0.3821
H 1.3699 2.7379 1.4566
H 2.2491 1.2911 1.0007
H 1.0119 3.3060 -0.9251
H 2.7279 3.1053 -0.6130
H 2.6573 0.8111 -1.5267
H 2.0383 1.9417 -2.7158
H 0.5802 -0.0856 -2.5462
H -0.2962 1.3698 -2.0847
H -0.1511 -3.1589 2.8089

c1cc(O[C@H]2CCCC[C@H]3[C@@H]4SCCC[C@H]4[C@H]32)ncn1, C16H22N2OS:

Rotational constants (GHz): 0.432, 0.248, 0.188

42
c1cc(O[C@H]2CCCC[C@H]3[C@@H]4SCCC[C@H]4[C@H]32)ncn1
C -1.7881 3.0339 -2.6039
C -1.6340 1.9016 -1.8389
C -0.6210 1.9420 -0.8721
O -0.4535 0.8488 -0.1245
C 0.5821 0.8576 0.8870
C 0.0908 1.5715 2.1410
C -1.2739 1.1396 2.6721
C -1.4211 -0.3264 3.0789
C -1.4533 -1.2954 1.8955
C -0.0736 -1.6675 1.3871
C 0.1016 -2.0623 -0.0904
S 0.0957 -3.7071 -0.8106
C 0.7441 -3.0659 -2.3913
C 2.0482 -2.2646 -2.2970
C 1.9662 -0.9923 -1.4363
C 1.4836 -1.4222 -0.0717
C 1.0216 -0.5681 1.1393
N 0.1497 3.0034 -0.7008
C -0.0967 4.0415 -1.5124
N -1.0204 4.1290 -2.4548
H -2.5495 3.0835 -3.3709
H -2.2496 1.0241 -1.9615
H 1.4296 1.4119 0.4810
H 0.8506 1.4239 2.9131
H 0.0617 2.6408 1.9280
H -1.4944 1.7678 3.5375
H -2.0389 1.3696 1.9259
H -2.3521 -0.4250 3.6397
H -0.6171 -0.6064 3.7674
H -2.0322 -0.8432 1.0871
H -1.9740 -2.2116 2.1812
H 0.3713 -2.4260 2.0358
H -0.5735 -1.4432 -0.6841
H 0.8889 -3.9370 -3.0286
H -0.0400 -2.4531 -2.8421
H 2.8271 -2.9145 -1.8919
H 2.3469 -2.0000 -3.3138
H 2.9456 -0.5110 -1.4028
H 1.2651 -0.2813 -1.8819
H 2.1813 -2.1667 0.3228
H 1.7670 -0.5062 1.9338
H 0.5381 4.9065 -1.3720

c1cc(O[C@H]2CCCC[C@H]3[C@@H]4SCCC[C@H]4[C@@H]32)ncn1, C16H22N2OS:

Rotational constants (GHz): 0.387, 0.267, 0.173

42
c1cc(O[C@H]2CCCC[C@H]3[C@@H]4SCCC[C@H]4[C@@H]32)ncn1
C 3.0704 3.0055 2.1055
C 3.1501 1.8267 1.4030
C 2.1245 1.5841 0.4793
O 2.1922 0.4451 -0.2133
C 1.1134 0.1019 -1.1181
C 1.7732 -0.6754 -2.2437
C 0.8161 -1.2991 -3.2640
C 0.0529 -2.5298 -2.7537
C -1.2856 -2.2369 -2.0644
C -1.2332 -1.0036 -1.1833
C -1.9547 -0.9474 0.1735
S -3.6107 -0.3516 0.5202
C -3.2764 -0.2771 2.3122
C -2.0515 0.5474 2.7232
C -0.7148 0.0351 2.1639
C -0.8520 -0.0138 0.6634
C 0.0653 -0.6909 -0.3799
N 1.1342 2.4406 0.2892
C 1.1685 3.5532 1.0354
N 2.0736 3.8944 1.9373
H 3.8240 3.2644 2.8374
H 3.9491 1.1156 1.5428
H 0.6712 1.0247 -1.4939
H 2.4629 -0.0002 -2.7527
H 2.3796 -1.4685 -1.7981
H 1.4210 -1.6015 -4.1196
H 0.1171 -0.5469 -3.6410
H -0.1324 -3.2096 -3.5863
H 0.7046 -3.0708 -2.0630
H -1.5722 -3.1051 -1.4666
H -2.0656 -2.1085 -2.8177
H -1.4832 -0.1046 -1.7531
H -1.8392 -1.9248 0.6552
H -4.1759 0.1409 2.7613
H -3.1749 -1.3038 2.6706
H -2.0126 0.5584 3.8148
H -2.1969 1.5794 2.3964
H -0.5010 -0.9643 2.5551
H 0.0938 0.6944 2.4868
H -1.0773 0.9880 0.2899
H 0.4983 -1.6139 0.0192
H 0.3542 4.2481 0.8766